Computed electron affinities of radicals (isolated molecules, 298.15 K, ±2 kJ/mol)

radical: anion; electron affinity (kJ/mol)
CC(C)(C)c1ccccc1C([O])=O: CC(C)(C)c1ccccc1C(=O)[O-]; 352.8
[CH2]S(=O)(=O)c1cncc(C2CC2)c1: [CH2-]S(=O)(=O)c1cncc(C2CC2)c1; 241.8
O=C[C]1CCC(=O)C(S)C1: O=C[C-]1CCC(=O)C(S)C1; 218.4
O=CC1C[CH]C(=O)C(S)C1: O=CC1C[CH-]C(=O)C(S)C1; 222.5
O=CC1CCC(=O)[C](S)C1: O=CC1CCC(=O)[C-](S)C1; 185.7
O=CC1CCC(=O)C([S])C1: O=CC1CCC(=O)C([S-])C1; 280.1
[C]#CC1CC(=O)N(Cc2ccccc2)C1: [C-]#CC1CC(=O)N(Cc2ccccc2)C1; 317.4
C#CC1[CH]C(=O)N(Cc2ccccc2)C1: C#CC1[CH-]C(=O)N(Cc2ccccc2)C1; 182.4
C=Cc1ccc2cccc(C[NH])c2c1: C=Cc1ccc2cccc(C[NH-])c2c1; 112.8